## Calculated tautomeric equilibria (gas phase, 298.15 K, ±1.7 kJ/mol)

tautomer A	tautomer B	ΔH (A to B) (kJ/mol)	ΔG (A to B) (kJ/mol)
CCN1CC(O)C=C1O	CCN1CC(O)CC1=O	-106	-107